Relaxed molecules, computed positions (Å). Atoms in the order of the SMILES, hydrogens last

C[C@H](CN)CC(=O)O

Bonds of each atom but hydrogen, with their lengths:
C1: C2 1.523, H9 1.092, H10 1.089, H11 1.090
C2: C1 1.523, C3 1.523, C5 1.524, H12 1.092
C3: C2 1.523, N4 1.460, H13 1.093, H14 1.096
N4: C3 1.460, H15 1.012, H16 1.010
C5: C2 1.524, C6 1.503, H17 1.089, H18 1.094
C6: C5 1.503, O7 1.206, O8 1.346
O7: C6 1.206
O8: C6 1.346, H19 0.965

Angles: C1–C2–C3 110°, C1–C2–C5 111°, C3–C2–C5 111°, C2–C3–N4 111°, C2–C5–C6 113°, C5–C6–O7 126°, C5–C6–O8 112°, O7–C6–O8 122°

atom x y z
C1 -0.408 1.843 1.132
C2 0.138 0.720 0.260
C3 -0.518 0.769 -1.114
N4 -0.157 -0.395 -1.918
C5 -0.081 -0.635 0.922
C6 0.841 -1.705 0.408
O7 1.950 -1.527 -0.031
O8 0.317 -2.936 0.560
H9 -1.472 1.697 1.327
H10 0.107 1.882 2.091
H11 -0.288 2.811 0.645
H12 1.215 0.856 0.137
H13 -1.603 0.754 -0.981
H14 -0.265 1.726 -1.585
H15 0.842 -0.417 -2.079
H16 -0.609 -0.358 -2.820
H17 -1.111 -0.971 0.809
H18 0.118 -0.560 1.995
H19 0.988 -3.553 0.242

C[C@](N)(O)Cc1ccco1

Bonds of each atom but hydrogen, with their lengths:
C1: C2 1.514, H11 1.087, H12 1.089, H13 1.088
C2: C1 1.514, N3 1.445, O4 1.428, C5 1.537
N3: C2 1.445, H14 1.013, H15 1.012
O4: C2 1.428, H16 0.961
C5: C2 1.537, C6 1.485, H17 1.088, H18 1.090
C6: C5 1.485, C7 1.356, O10 1.372
C7: C6 1.356, C8 1.434, H19 1.075
C8: C7 1.434, C9 1.352, H20 1.074
C9: C8 1.352, O10 1.364, H21 1.074
O10: C6 1.372, C9 1.364

Angles: C1–C2–N3 109°, C1–C2–O4 105°, C1–C2–C5 111°, N3–C2–O4 113°, N3–C2–C5 109°, O4–C2–C5 110°, C2–C5–C6 113°, C5–C6–C7 133°, C5–C6–O10 117°, C7–C6–O10 110°, C6–C7–C8 107°, C7–C8–C9 106°, C8–C9–O10 111°, C6–O10–C9 107°

atom x y z
C1 -1.154 -2.433 -0.850
C2 -0.862 -1.001 -0.455
N3 -1.506 -0.721 0.808
O4 -1.355 -0.206 -1.534
C5 0.651 -0.785 -0.290
C6 1.004 0.577 0.184
C7 1.492 1.061 1.353
C8 1.563 2.486 1.214
C9 1.106 2.764 -0.028
O10 0.757 1.616 -0.677
H11 -0.820 -3.113 -0.071
H12 -2.227 -2.557 -0.991
H13 -0.657 -2.672 -1.788
H14 -1.285 0.215 1.127
H15 -2.510 -0.774 0.690
H16 -1.002 0.683 -1.441
H17 1.028 -1.501 0.438
H18 1.125 -0.983 -1.251
H19 1.768 0.470 2.208
H20 1.910 3.200 1.938
H21 0.974 3.674 -0.583

CC(=O)N[C@H](CCC#N)OC(C)=O

Bonds of each atom but hydrogen, with their lengths:
C1: C2 1.503, H14 1.088, H15 1.090, H16 1.085
C2: C1 1.503, O3 1.217, N4 1.372
O3: C2 1.217
N4: C2 1.372, C5 1.424, H17 1.005
C5: N4 1.424, C6 1.522, O10 1.445, H18 1.088
C6: C5 1.522, C7 1.533, H19 1.088, H20 1.089
C7: C6 1.533, C8 1.464, H21 1.091, H22 1.089
C8: C7 1.464, N9 1.156
N9: C8 1.156
O10: C5 1.445, C11 1.344
C11: O10 1.344, C12 1.498, O13 1.207
C12: C11 1.498, H23 1.083, H24 1.087, H25 1.088
O13: C11 1.207

Angles: C1–C2–O3 123°, C1–C2–N4 114°, O3–C2–N4 122°, C2–N4–C5 121°, N4–C5–C6 114°, N4–C5–O10 112°, C6–C5–O10 110°, C5–C6–C7 111°, C6–C7–C8 113°, C7–C8–N9 179°, C5–O10–C11 117°, O10–C11–C12 111°, O10–C11–O13 124°, C12–C11–O13 125°

atom x y z
C1 -1.179 2.169 -2.043
C2 -0.180 1.850 -0.966
O3 0.751 2.580 -0.679
N4 -0.375 0.637 -0.356
C5 0.574 0.111 0.566
C6 1.317 -1.117 0.060
C7 2.168 -0.790 -1.172
C8 1.376 -0.609 -2.390
N9 0.746 -0.480 -3.351
O10 -0.013 -0.154 1.859
C11 -1.082 -0.968 1.897
C12 -1.594 -1.115 3.297
O13 -1.559 -1.496 0.922
H14 -2.170 1.793 -1.799
H15 -0.846 1.691 -2.964
H16 -1.211 3.244 -2.189
H17 -1.089 0.018 -0.699
H18 1.278 0.916 0.764
H19 0.616 -1.918 -0.163
H20 1.981 -1.456 0.854
H21 2.750 0.118 -1.008
H22 2.870 -1.602 -1.358
H23 -2.442 -1.788 3.302
H24 -0.804 -1.498 3.938
H25 -1.884 -0.138 3.679

COC/C=C(/C)C=O

Bonds of each atom but hydrogen, with their lengths:
C1: O2 1.410, H9 1.094, H10 1.086, H11 1.094
O2: C1 1.410, C3 1.411
C3: O2 1.411, C4 1.495, H12 1.099, H13 1.093
C4: C3 1.495, C5 1.343, H14 1.085
C5: C4 1.343, C6 1.497, C7 1.475
C6: C5 1.497, H15 1.089, H16 1.089, H17 1.087
C7: C5 1.475, O8 1.214, H18 1.100
O8: C7 1.214

Angles: C1–O2–C3 111°, O2–C3–C4 107°, C3–C4–C5 128°, C4–C5–C6 122°, C4–C5–C7 122°, C6–C5–C7 116°, C5–C7–O8 123°

atom x y z
C1 -2.016 -1.241 -2.260
O2 -0.822 -1.214 -1.510
C3 -0.661 0.020 -0.846
C4 0.655 -0.026 -0.139
C5 0.968 0.452 1.076
C6 2.353 0.369 1.639
C7 -0.040 1.100 1.936
O8 0.232 1.584 3.016
H9 -2.890 -1.102 -1.617
H10 -2.073 -2.214 -2.739
H11 -2.016 -0.460 -3.026
H12 -0.654 0.837 -1.581
H13 -1.503 0.196 -0.171
H14 1.438 -0.496 -0.725
H15 2.347 -0.164 2.589
H16 2.741 1.366 1.844
H17 3.020 -0.138 0.947
H18 -1.075 1.130 1.566